Distorted molecules: calculated positions (Å), relaxed positions (Å), forces (eV/Å, ±0.009) and work on the way back, half of force times distance (eV); atoms in the order of the SMILES, hydrogens last

## O=C(C[N+](=O)[O-])C[N+](=O)[O-]

14
positions, relaxed positions, forces, work
O 0.988 -1.840 -0.790 0.922 -1.948 -0.792 10.865 -17.743 -7.382 0.607
C 0.454 -1.022 -0.430 0.423 -0.933 -0.376 -10.583 18.828 7.946 1.216
C -0.207 -0.939 1.008 -0.237 -0.942 0.996 -1.333 -0.998 -0.821 0.026
N -1.606 -0.208 0.951 -1.560 -0.255 0.992 4.474 -4.704 1.225 0.239
O -2.489 -0.881 1.313 -2.539 -0.913 1.291 -3.737 -2.237 0.990 0.118
O -1.619 0.908 0.685 -1.562 0.929 0.681 -0.046 5.936 -1.791 0.065
C 0.408 0.348 -1.283 0.448 0.327 -1.224 1.235 -0.619 2.562 0.107
N 1.033 1.483 -0.497 1.027 1.489 -0.487 -1.181 1.526 -0.543 0.005
O 1.742 1.216 0.452 1.739 1.234 0.474 0.290 -0.337 0.045 -0.003
O 0.753 2.640 -0.862 0.786 2.595 -0.923 0.379 -1.635 0.231 0.036
H -0.350 -1.965 1.422 -0.394 -1.966 1.308 -0.226 0.807 -0.623 0.040
H 0.333 -0.386 1.735 0.390 -0.393 1.694 0.785 0.744 0.145 0.017
H -0.536 0.650 -1.572 -0.540 0.626 -1.557 -1.842 0.694 -0.568 -0.009
H 1.051 0.197 -2.090 1.099 0.149 -2.076 0.919 -0.263 -1.414 0.018

Sum of the work: 2.483 eV. Energy above the relaxed shape: 2.243 eV

## O/N=C(\C[SiH3])c1ccc(C(F)(F)F)cc1

25
positions, relaxed positions, forces, work
O -0.320 0.675 -3.716 -0.309 0.640 -3.770 -1.072 0.402 -1.774 0.035
N -0.848 0.475 -2.438 -0.811 0.422 -2.481 2.565 -0.676 0.466 0.055
C 0.182 0.084 -1.704 0.124 0.078 -1.668 -6.628 0.366 3.120 0.247
C 1.506 -0.104 -2.038 1.558 -0.044 -2.069 2.474 2.466 -2.317 0.174
Si 2.487 1.565 -1.984 2.478 1.601 -2.032 -0.135 0.077 -3.110 0.077
C -0.296 -0.185 -0.229 -0.307 -0.184 -0.276 0.385 0.653 -4.075 0.094
C -1.637 -0.432 -0.003 -1.647 -0.463 0.012 -0.678 -1.123 2.581 0.040
C -2.021 -0.726 1.366 -2.052 -0.704 1.314 -3.985 0.282 -3.391 0.153
C -1.138 -0.662 2.353 -1.121 -0.665 2.350 3.596 0.555 0.071 0.030
C -1.497 -0.936 3.741 -1.554 -0.979 3.749 -2.702 -3.079 -2.257 0.134
F -0.747 -0.422 4.579 -0.769 -0.395 4.661 3.111 2.213 3.391 0.135
F -1.513 -2.270 3.946 -1.517 -2.298 3.994 0.829 -1.126 0.083 0.016
F -2.743 -0.633 4.016 -2.808 -0.578 3.986 -1.739 1.432 0.221 0.093
C 0.245 -0.421 2.051 0.212 -0.390 2.080 -1.080 0.207 -0.247 0.017
C 0.668 -0.162 0.740 0.615 -0.155 0.771 -0.839 -0.560 2.908 0.065
H -1.093 0.833 -4.308 -1.098 0.891 -4.254 0.844 -0.144 0.976 0.020
H 1.616 -0.435 -3.041 1.609 -0.413 -3.093 0.077 -0.228 -1.038 0.024
H 2.026 -0.737 -1.440 2.072 -0.757 -1.424 1.245 -2.018 1.963 0.065
H 3.862 1.360 -2.679 3.833 1.398 -2.579 -0.986 0.070 0.745 0.053
H 2.605 2.051 -0.669 2.593 2.075 -0.638 0.215 0.378 1.361 0.024
H 1.735 2.623 -2.849 1.761 2.611 -2.826 0.583 -0.903 0.825 0.022
H -2.409 -0.537 -0.764 -2.361 -0.492 -0.797 0.609 0.297 0.013 0.021
H -3.154 -0.938 1.572 -3.089 -0.921 1.529 2.387 0.372 -0.337 0.088
H 0.919 -0.392 2.878 0.930 -0.352 2.885 0.488 0.034 0.238 0.004
H 1.697 0.071 0.597 1.654 0.072 0.578 0.435 0.052 -0.415 -0.005

Sum of the work: 1.682 eV. Energy above the relaxed shape: 1.644 eV